# Electron affinities of radicals, calculated (gas phase, 298.15 K, ±0.5 kcal/mol)

radical	anion	electron affinity (kcal/mol)
[CH2]S(=O)(=O)C1=CCCC1c1cccs1	[CH2-]S(=O)(=O)C1=CCCC1c1cccs1	52.9
COC(=O)[CH]C(C)C(C)=O	COC(=O)[CH-]C(C)C(C)=O	44.7
COC(=O)C[C](C)C(C)=O	COC(=O)C[C-](C)C(C)=O	39.0
[CH2]C(=O)C(C)CC(=O)OC	[CH2-]C(=O)C(C)CC(=O)OC	46.2
COC(=O)C1CCCC([S])O1	COC(=O)C1CCCC([S-])O1	58.0
[CH2]C(=O)CC(CCC=O)S(C)(=O)=O	[CH2-]C(=O)CC(CCC=O)S(C)(=O)=O	59.5
CC(=O)[CH]C(CCC=O)S(C)(=O)=O	CC(=O)[CH-]C(CCC=O)S(C)(=O)=O	63.5
CC(=O)C[C](CCC=O)S(C)(=O)=O	CC(=O)C[C-](CCC=O)S(C)(=O)=O	51.4
CC(=O)CC(C[CH]C=O)S(C)(=O)=O	CC(=O)CC(C[CH-]C=O)S(C)(=O)=O	59.2
[CH2]S(=O)(=O)C(CCC=O)CC(C)=O	[CH2-]S(=O)(=O)C(CCC=O)CC(C)=O	59.5
O=C1[N]C(=O)C(O)N1	O=C1[N-]C(=O)C(O)N1	98.7
O=C1N[C](O)C(=O)N1	O=c1[nH]c(=O)[c-](O)[nH]1	33.7
[O]C1NC(=O)NC1=O	O=C1NC(=O)C([O-])N1	73.4
O=C1[N]C(O)C(=O)N1	O=C1[N-]C(O)C(=O)N1	83.0
N#C[CH]CC(=O)C=C[SiH3]	N#C[CH-]CC(=O)C=C[SiH3]	52.3
[NH]C(=O)C(F)NC(=O)c1ccccc1	[NH-]C(=O)C(F)NC(=O)c1ccccc1	85.5
NC(=O)C(F)[N]C(=O)c1ccccc1	NC(=O)C(F)[N-]C(=O)c1ccccc1	89.1
[C]#CC(C)CCl	[C-]#CC(C)CCl	74.7
CC(C)C[N]C(=O)C(N)F	CC(C)C[N-]C(=O)C(N)F	70.8
CC(C)CNC(=O)[C](N)F	CC(C)CNC(=O)[C-](N)F	23.0
COc1cc(CC[O])n[nH]1	COc1cc(CC[O-])n[nH]1	46.3
COC1=CC(CCO)=N[N]1	COc1cc(CCO)n[n-]1	65.4